# Interaction energies, calculated (gas phase, molecules kept rigid in the shapes that they have in contact, zero with the same shapes far apart, ±0.4 kJ/mol)

## O and CBr, H···Br

distance (Å): interaction energy (kJ/mol)
- 2.27: -5.7
- 2.47: -13.9
- 2.67: -15.7
- 2.87: -14.7
- 3.07: -12.8
- 3.37: -9.7
- 3.67: -7.2
- 4.17: -4.4
- 4.67: -2.8
- 5.67: -1.3
- 6.67: -0.7
- 8.67: -0.3

## CC(=N)C(N)=O and Cc1ccccc1, C···C

- 2.88: -11.7
- 3.08: -22.4
- 3.28: -24.8
- 3.48: -23.5
- 3.68: -20.6
- 3.98: -15.9
- 4.28: -11.9
- 4.78: -7.2
- 5.28: -4.4
- 6.28: -1.9
- 7.28: -0.9
- 9.28: -0.3

## CSC and CC#N, S···C

- 3.18: -11.3
- 3.38: -18.1
- 3.58: -19.7
- 3.78: -18.8
- 3.98: -16.8
- 4.28: -13.5
- 4.58: -10.5
- 5.08: -6.8
- 5.58: -4.5
- 6.58: -2.2
- 7.58: -1.2
- 9.58: -0.5